## Deprotonation enthalpies of OCSc1nc(O)no1 (computed, gas phase, 298.15 K, machine-learned potential, ±2 kJ/mol)

| ion formed | atom | deprotonation enthalpy (kJ/mol) |
| --- | --- | --- |
| [O-]c1noc(SCO)n1 | O | 1372 |